A relaxed molecule, calculated positions (Å). Atoms in no particular order

atom,x (Å),y (Å),z (Å)
C1,0.966,-0.445,-1.215
H2,0.058,-2.395,-2.626
O3,-3.019,0.111,1.324
H4,1.632,-1.229,-1.551
S5,0.876,2.227,-0.343
H6,-0.725,-0.515,2.933
H7,1.696,3.633,1.371
H8,2.999,2.629,0.711
O9,-1.907,-2.078,0.927
H10,-0.437,0.938,1.922
C11,1.961,2.632,1.039
N12,-0.357,-0.802,-1.350
H13,0.411,-0.599,1.550
C14,1.575,0.688,-0.804
C15,-0.632,-2.153,-1.820
H16,-1.645,-2.188,-2.214
H17,2.657,0.684,-0.863
H18,-0.552,-2.896,-1.027
C19,-1.431,-0.095,-0.737
H20,-1.236,0.972,-0.667
C21,-0.499,-0.146,1.935
H22,1.831,1.927,1.856
S23,-1.863,-0.642,0.931
H24,-2.363,-0.260,-1.283

Bonds of each atom but hydrogen, with their lengths:
C1: H4 1.082, N12 1.377, C14 1.350
O3: S23 1.435
S5: C11 1.803, C14 1.752
O9: S23 1.437
C11: S5 1.803, H7 1.087, H8 1.089, H22 1.087
N12: C1 1.377, C15 1.457, C19 1.424
C14: C1 1.350, S5 1.752, H17 1.084
C15: H2 1.088, N12 1.457, H16 1.087, H18 1.090
C19: N12 1.424, H20 1.087, S23 1.808, H24 1.093
C21: H6 1.088, H10 1.086, H13 1.087, S23 1.765
S23: O3 1.435, O9 1.437, C19 1.808, C21 1.765

Double bonds: C1=C14, O3=S23, O9=S23

SMILES: CS/C=C\N(C)CS(C)(=O)=O

Atoms in the order of the SMILES: C11, S5, C14, C1, N12, C15, C19, S23, C21, O9, O3